## Conformers of C=C(C)C/C(=N\C)OC(F)(F)F, calculated (isolated molecules, atoms numbered as in the SMILES, hydrogens last, machine-learned potential, ±0.4 kJ/mol)

| conformer | shape | energy above the lowest (kJ/mol) |
| --- | --- | --- |
| 1 | C1-C2-C4-C5 -4°; C2-C4-C5-N6 84°; C4-C5-O8-C9 173°; C5-O8-C9-F10 64° | 0.00 |
| 2 | C1-C2-C4-C5 124°; C2-C4-C5-N6 -79°; C4-C5-O8-C9 -174°; C5-O8-C9-F10 178° | 0.82 |
| 3 | C1-C2-C4-C5 116°; C2-C4-C5-N6 100°; C4-C5-O8-C9 173°; C5-O8-C9-F10 -59° | 1.74 |
| 4 | C1-C2-C4-C5 123°; C2-C4-C5-N6 -83°; C4-C5-O8-C9 -175°; C5-O8-C9-F10 178° | 2.09 |
| 5 | C1-C2-C4-C5 116°; C2-C4-C5-N6 108°; C4-C5-O8-C9 177°; C5-O8-C9-F10 63° | 3.47 |